# Computed reaction enthalpies from bond strengths (gas phase, 298.15 K, bond dissociation enthalpies in kcal/mol, from a machine-learned potential, ±0.5 kcal/mol)

CC(=O)OCC=C=C[N+](=O)[O-] + Br -> CC(=O)OBr + CC=C=C[N+](=O)[O-]; broken O-C in CC(=O)OCC=C=C[N+](=O)[O-] 74.4, Br-H in Br 87.2; formed O-Br in CC(=O)OBr 42.5, C-H in CC=C=C[N+](=O)[O-] 89.4; ΔH 161.6 - 131.9 = 29.7 kcal/mol

CC(C)(C)C=C=CCC(F)F + [H][H] -> CC=C=CC(C)(C)C + FCF; broken C-C in CC(C)(C)C=C=CCC(F)F 83.0, H-H in [H][H] 104.1; formed C-H in CC=C=CC(C)(C)C 88.7, C-H in FCF 101.6; ΔH 187.1 - 190.3 = -3.2 kcal/mol